**Deprotonation enthalpies, calculated (gas phase, 298.15 K, from a machine-learned potential, ±0.02 eV)**

C=CC=COP(=O)(O)O

| ion formed | atom | deprotonation enthalpy (eV) |
| --- | --- | --- |
| C=CC=COP(=O)([O-])O | O | 13.878 |

C=CCC=COP(=O)(O)O

| ion formed | atom | deprotonation enthalpy (eV) |
| --- | --- | --- |
| C=CCC=COP(=O)([O-])O | O | 13.991 |

C=COP(=O)(O)O

| ion formed | atom | deprotonation enthalpy (eV) |
| --- | --- | --- |
| C=COP(=O)([O-])O | O | 13.989 |

CC(=O)C=COP(=O)(O)O

| ion formed | atom | deprotonation enthalpy (eV) |
| --- | --- | --- |
| CC(=O)C=COP(=O)([O-])O | O | 13.662 |

CC(=O)CC=COP(=O)(O)O

| ion formed | atom | deprotonation enthalpy (eV) |
| --- | --- | --- |
| CC(=O)CC=COP(=O)([O-])O | O | 13.968 |

CC(=O)NC=COP(=O)(O)O

| ion formed | atom | deprotonation enthalpy (eV) |
| --- | --- | --- |
| CC(=O)NC=COP(=O)([O-])O | O | 13.668 |
| [CH2-]C(=O)NC=COP(=O)(O)O | C | 15.526 |

CC(=O)OC=COP(=O)(O)O

| ion formed | atom | deprotonation enthalpy (eV) |
| --- | --- | --- |
| CC(=O)OC=COP(=O)([O-])O | O | 13.984 |

CC(C)(C)C=COP(=O)(O)O

| ion formed | atom | deprotonation enthalpy (eV) |
| --- | --- | --- |
| CC(C)(C)C=COP(=O)([O-])O | O | 14.004 |

CC(C)C=COP(=O)(O)O

| ion formed | atom | deprotonation enthalpy (eV) |
| --- | --- | --- |
| CC(C)C=COP(=O)([O-])O | O | 14.038 |

CC=COP(=O)(O)O

| ion formed | atom | deprotonation enthalpy (eV) |
| --- | --- | --- |
| CC=COP(=O)([O-])O | O | 14.014 |